Relaxed molecules: computed positions (Å); atoms in the order of the SMILES, hydrogens last

C=C(C)P(C)C:

atom x y z
C1 -1.181 -0.886 -1.847
C2 -0.350 -0.544 -0.856
C3 1.087 -0.983 -0.845
P4 -1.042 0.491 0.485
C5 0.038 1.976 0.346
C6 -0.257 -0.278 1.962
H7 -2.218 -0.581 -1.836
H8 -0.841 -1.478 -2.688
H9 1.764 -0.136 -0.730
H10 1.340 -1.499 -1.771
H11 1.280 -1.664 -0.016
H12 -0.189 2.501 -0.581
H13 -0.184 2.646 1.176
H14 1.100 1.732 0.370
H15 -0.638 -1.290 2.094
H16 -0.534 0.303 2.841
H17 0.830 -0.308 1.894

C=C[C@H](N/C=C/OC(C)=O)[S@@](C)=O:

atom x y z
C1 -1.786 -1.193 -1.727
C2 -0.486 -1.042 -1.476
C3 0.165 -1.539 -0.228
N4 1.316 -0.780 0.179
C5 1.088 0.448 0.803
C6 -0.070 1.108 0.822
O7 -0.082 2.360 1.425
C8 -1.277 2.992 1.489
C9 -1.122 4.328 2.147
O10 -2.302 2.530 1.064
S11 0.756 -3.274 -0.461
C12 1.720 -3.021 -1.958
O13 1.752 -3.480 0.625
H14 -2.220 -0.856 -2.656
H15 -2.449 -1.647 -1.003
H16 0.172 -0.569 -2.195
H17 -0.581 -1.639 0.574
H18 1.948 -1.376 0.709
H19 1.961 0.889 1.265
H20 -1.004 0.790 0.392
H21 -0.450 4.949 1.559
H22 -0.680 4.204 3.134
H23 -2.093 4.804 2.228
H24 1.053 -2.852 -2.800
H25 2.400 -2.187 -1.810
H26 2.272 -3.947 -2.098

C3 [C@H]: H17, N4, S11 anticlockwise seen from C2
C5=C6 E: N4 and O7 on opposite sides

N#C[C@](N)(CCO)OC(F)(F)F:

atom x y z
N1 1.388 -2.399 0.469
C2 0.595 -1.598 0.213
C3 -0.406 -0.576 -0.167
N4 -1.662 -1.204 -0.331
C5 0.017 0.107 -1.464
C6 1.306 0.914 -1.380
O7 1.117 2.221 -0.880
O8 -0.398 0.509 0.833
C9 -0.369 0.220 2.150
F10 0.865 -0.011 2.586
F11 -0.848 1.263 2.806
F12 -1.106 -0.851 2.464
H13 -1.978 -1.685 0.497
H14 -2.361 -0.546 -0.643
H15 0.111 -0.683 -2.208
H16 -0.795 0.769 -1.770
H17 1.703 1.038 -2.385
H18 2.057 0.368 -0.798
H19 0.762 2.144 0.008

N#Cc1ccc([C@H]2CC[C@@H]([SiH3])C2=O)cc1:

atom x y z
N1 -5.350 1.975 -2.523
C2 -4.434 1.524 -1.978
C3 -3.301 0.960 -1.302
C4 -2.388 0.178 -2.007
C5 -1.296 -0.371 -1.347
C6 -1.100 -0.152 0.015
C7 0.075 -0.731 0.751
C8 1.049 -1.624 -0.013
C9 2.303 -1.637 0.869
C10 2.417 -0.184 1.359
Si11 3.439 0.903 0.200
C12 0.992 0.321 1.403
O13 0.629 1.365 1.886
C14 -2.027 0.630 0.712
C15 -3.117 1.185 0.064
H16 -2.537 0.000 -3.063
H17 -0.604 -0.982 -1.907
H18 -0.305 -1.302 1.609
H19 1.292 -1.170 -0.975
H20 0.653 -2.620 -0.201
H21 2.156 -2.309 1.717
H22 3.181 -1.984 0.327
H23 2.862 -0.079 2.349
H24 4.805 0.348 0.142
H25 3.468 2.290 0.692
H26 2.849 0.863 -1.153
H27 -1.881 0.813 1.766
H28 -3.828 1.790 0.606

C10 [C@@H]: H23, Si11, C12 clockwise seen from C9